**Computed bond dissociation enthalpy by substituent (gas phase, 298.15 K, machine-learned potential, ±0.5 kcal/mol)**

substituent	molecule	product	bond dissociation enthalpy (kcal/mol)
ethynyl	C#CCC#CCC(C)(C)C	C#C[CH]C#CCC(C)(C)C + [H]	80.1
acetoxy	CC(=O)OCC#CCC(C)(C)C	CC(=O)O[CH]C#CCC(C)(C)C + [H]	87.6
hydroxy	CC(C)(C)CC#CCO	CC(C)(C)CC#C[CH]O + [H]	83.5
methylsulfonyl	CC(C)(C)CC#CCS(C)(=O)=O	CC(C)(C)CC#C[CH]S(C)(=O)=O + [H]	90.0
phenyl	CC(C)(C)CC#CCc1ccccc1	CC(C)(C)CC#C[CH]c1ccccc1 + [H]	78.8
mercapto	CC(C)(C)CC#CCS	CC(C)(C)CC#C[CH]S + [H]	84.0
acetamido	CC(=O)NCC#CCC(C)(C)C	CC(=O)N[CH]C#CCC(C)(C)C + [H]	82.0
cyano	CC(C)(C)CC#CCC#N	CC(C)(C)CC#C[CH]C#N + [H]	82.8
cyclopropyl	CC(C)(C)CC#CCC1CC1	CC(C)(C)CC#C[CH]C1CC1 + [H]	86.0
isopropyl	CC(C)CC#CCC(C)(C)C	CC(C)[CH]C#CCC(C)(C)C + [H]	89.2
acetyl	CC(=O)CC#CCC(C)(C)C	CC(=O)[CH]C#CCC(C)(C)C + [H]	82.4
H	CC#CCC(C)(C)C	[CH2]C#CCC(C)(C)C + [H]	90.6
hydroxymethyl	CC(C)(C)CC#CCCO	CC(C)(C)CC#C[CH]CO + [H]	90.1
methylthio	CSCC#CCC(C)(C)C	CS[CH]C#CCC(C)(C)C + [H]	82.4
tert-butyl	CC(C)(C)CC#CCC(C)(C)C	CC(C)(C)[CH]C#CCC(C)(C)C + [H]	89.6
methoxycarbonyl	COC(=O)CC#CCC(C)(C)C	COC(=O)[CH]C#CCC(C)(C)C + [H]	84.1
formyl	CC(C)(C)CC#CCC=O	CC(C)(C)CC#C[CH]C=O + [H]	81.4
methoxy	COCC#CCC(C)(C)C	CO[CH]C#CCC(C)(C)C + [H]	84.0
methyl	CCC#CCC(C)(C)C	C[CH]C#CCC(C)(C)C + [H]	88.2
benzyl	CC(C)(C)CC#CCCc1ccccc1	CC(C)(C)CC#C[CH]Cc1ccccc1 + [H]	87.9

substituent	molecule	product	bond dissociation enthalpy (kcal/mol)
carboxy	CC(C)(C)CC(O)CC(=O)O	CC(C)(C)[CH]C(O)CC(=O)O + [H]	99.6
acetamido	CC(=O)NCC(O)CC(C)(C)C	CC(=O)NCC(O)[CH]C(C)(C)C + [H]	99.0
ethynyl	C#CCC(O)CC(C)(C)C	C#CCC(O)[CH]C(C)(C)C + [H]	99.3
phosphonooxy	CC(C)(C)CC(O)COP(=O)(O)O	CC(C)(C)[CH]C(O)COP(=O)(O)O + [H]	99.0
phosphono	CC(C)(C)CC(O)CP(=O)(O)O	CC(C)(C)[CH]C(O)CP(=O)(O)O + [H]	99.1
phenyl	CC(C)(C)CC(O)Cc1ccccc1	CC(C)(C)[CH]C(O)Cc1ccccc1 + [H]	98.8
nitro	CC(C)(C)CC(O)C[N+](=O)[O-]	CC(C)(C)[CH]C(O)C[N+](=O)[O-] + [H]	99.6
hydroxy	CC(C)(C)CC(O)CO	CC(C)(C)[CH]C(O)CO + [H]	99.4
formyl	CC(C)(C)CC(O)CC=O	CC(C)(C)[CH]C(O)CC=O + [H]	99.4
acetoxy	CC(=O)OCC(O)CC(C)(C)C	CC(=O)OCC(O)[CH]C(C)(C)C + [H]	99.4
amino	CC(C)(C)CC(O)CN	CC(C)(C)[CH]C(O)CN + [H]	99.8
fluoro	CC(C)(C)CC(O)CF	CC(C)(C)[CH]C(O)CF + [H]	99.5
dimethoxyphosphoryloxy	COP(=O)(OC)OCC(O)CC(C)(C)C	COP(=O)(OC)OCC(O)[CH]C(C)(C)C + [H]	99.6
methylsulfonyloxy	CC(C)(C)CC(O)COS(C)(=O)=O	CC(C)(C)[CH]C(O)COS(C)(=O)=O + [H]	99.6
methylthio	CSCC(O)CC(C)(C)C	CSCC(O)[CH]C(C)(C)C + [H]	99.7
methoxy	COCC(O)CC(C)(C)C	COCC(O)[CH]C(C)(C)C + [H]	99.6
trifluoromethyl	CC(C)(C)CC(O)CC(F)(F)F	CC(C)(C)[CH]C(O)CC(F)(F)F + [H]	99.0
cyano	CC(C)(C)CC(O)CC#N	CC(C)(C)[CH]C(O)CC#N + [H]	99.0
ethyl	CCCC(O)CC(C)(C)C	CCCC(O)[CH]C(C)(C)C + [H]	98.5
aminomethyl	CC(C)(C)CC(O)CCN	CC(C)(C)[CH]C(O)CCN + [H]	99.6